# Conformers, computed (gas phase, atoms numbered as in the SMILES, hydrogens last, from a machine-learned potential, ±0.4 kJ/mol)

## CCO[C@H]1C[C@H](Cl)O[C@]2(F)CCN[C@@H]3CCC[C@]3(C(=O)OC)[C@H]12

{"conformer": "1", "shape": "C1-C2-O3-C4 -178°; C2-O3-C4-C5 162°; C17-C18-C19-O20 -9°; C18-C19-O21-C22 179°; O3 on C4 axial; Cl7 on C6 equatorial; F10 on C9 axial; C11 on C9 equatorial; C18 on C23 axial", "delta_e_kj_per_mol": 0.00}
{"conformer": "2", "shape": "C1-C2-O3-C4 86°; C2-O3-C4-C5 86°; C17-C18-C19-O20 -11°; C18-C19-O21-C22 -178°; O3 on C4 axial; Cl7 on C6 equatorial; F10 on C9 axial; C11 on C9 equatorial; C18 on C23 axial", "delta_e_kj_per_mol": 8.52}
{"conformer": "3", "shape": "C1-C2-O3-C4 -177°; C2-O3-C4-C5 164°; C17-C18-C19-O20 169°; C18-C19-O21-C22 180°; O3 on C4 axial; Cl7 on C6 equatorial; F10 on C9 axial; C11 on C9 equatorial; C18 on C23 axial", "delta_e_kj_per_mol": 9.40}
{"conformer": "4", "shape": "C1-C2-O3-C4 174°; C2-O3-C4-C5 79°; C17-C18-C19-O20 -22°; C18-C19-O21-C22 178°; O3 on C4 axial; Cl7 on C6 equatorial; F10 on C9 axial; C11 on C9 equatorial; C18 on C23 axial", "delta_e_kj_per_mol": 10.63}
{"conformer": "5", "shape": "C1-C2-O3-C4 -180°; C2-O3-C4-C5 166°; C17-C18-C19-O20 108°; C18-C19-O21-C22 -177°", "delta_e_kj_per_mol": 13.75}

## CCO[C@H]1C[C@H](Cl)O[C@@]2(F)CCN[C@@H]3CCC[C@]3(C(=O)OC)[C@H]12

{"conformer": "1", "shape": "C1-C2-O3-C4 173°; C2-O3-C4-C5 82°; C17-C18-C19-O20 -179°; C18-C19-O21-C22 178°; O3 on C4 equatorial; Cl7 on C6 axial; F10 on C9 axial; C11 on C9 equatorial; C18 on C23 equatorial", "delta_e_kj_per_mol": 0.00}
{"conformer": "2", "shape": "C1-C2-O3-C4 177°; C2-O3-C4-C5 88°; C17-C18-C19-O20 6°; C18-C19-O21-C22 180°; O3 on C4 equatorial; Cl7 on C6 axial; F10 on C9 axial; C11 on C9 equatorial; C18 on C23 equatorial", "delta_e_kj_per_mol": 0.09}
{"conformer": "3", "shape": "C1-C2-O3-C4 176°; C2-O3-C4-C5 88°; C17-C18-C19-O20 8°; C18-C19-O21-C22 179°; O3 on C4 equatorial; Cl7 on C6 axial; F10 on C9 axial; C11 on C9 equatorial; C18 on C23 equatorial", "delta_e_kj_per_mol": 5.13}
{"conformer": "4", "shape": "C1-C2-O3-C4 79°; C2-O3-C4-C5 79°; C17-C18-C19-O20 4°; C18-C19-O21-C22 179°; O3 on C4 equatorial; Cl7 on C6 axial; F10 on C9 axial; C11 on C9 equatorial; C18 on C23 equatorial", "delta_e_kj_per_mol": 7.82}

## CCO[C@H]1C[C@H](F)CC[C@@H]1[C@@H](CC)c1ccc(N)cc1

{"conformer": "1", "shape": "C1-C2-O3-C4 177°; C2-O3-C4-C5 81°; C9-C10-C11-C12 -59°; C10-C11-C12-C13 -170°; C10-C11-C14-C15 85°; O3 on C4 equatorial; F7 on C6 axial; C11 on C10 equatorial", "delta_e_kj_per_mol": 0.00}
{"conformer": "2", "shape": "C1-C2-O3-C4 -178°; C2-O3-C4-C5 158°; C9-C10-C11-C12 50°; C10-C11-C12-C13 -179°; C10-C11-C14-C15 -65°", "delta_e_kj_per_mol": 13.12}
{"conformer": "3", "shape": "C1-C2-O3-C4 -177°; C2-O3-C4-C5 157°; C9-C10-C11-C12 48°; C10-C11-C12-C13 180°; C10-C11-C14-C15 110°", "delta_e_kj_per_mol": 18.96}
{"conformer": "4", "shape": "C1-C2-O3-C4 -175°; C2-O3-C4-C5 158°; C9-C10-C11-C12 49°; C10-C11-C12-C13 61°; C10-C11-C14-C15 132°", "delta_e_kj_per_mol": 19.50}
{"conformer": "5", "shape": "C1-C2-O3-C4 177°; C2-O3-C4-C5 83°; C9-C10-C11-C12 174°; C10-C11-C12-C13 -63°; C10-C11-C14-C15 -90°", "delta_e_kj_per_mol": 22.21}

## CCO[C@H]1C[C@@H](F)CC[C@H]1[C@H](CC)c1ccc(N)cc1

{"conformer": "1", "shape": "C1-C2-O3-C4 173°; C2-O3-C4-C5 72°; C9-C10-C11-C12 -65°; C10-C11-C12-C13 177°; C10-C11-C14-C15 -110°; O3 on C4 axial; F7 on C6 axial; C11 on C10 equatorial", "delta_e_kj_per_mol": 0.00}
{"conformer": "2", "shape": "C1-C2-O3-C4 174°; C2-O3-C4-C5 72°; C9-C10-C11-C12 -59°; C10-C11-C12-C13 103°; C10-C11-C14-C15 -107°; O3 on C4 axial; F7 on C6 axial; C11 on C10 equatorial", "delta_e_kj_per_mol": 9.99}
{"conformer": "3", "shape": "C1-C2-O3-C4 166°; C2-O3-C4-C5 62°; C9-C10-C11-C12 42°; C10-C11-C12-C13 170°; C10-C11-C14-C15 -90°; O3 on C4 axial; F7 on C6 axial; C11 on C10 equatorial", "delta_e_kj_per_mol": 12.95}
{"conformer": "4", "shape": "C1-C2-O3-C4 83°; C2-O3-C4-C5 77°; C9-C10-C11-C12 -55°; C10-C11-C12-C13 178°; C10-C11-C14-C15 -123°", "delta_e_kj_per_mol": 20.10}
{"conformer": "5", "shape": "C1-C2-O3-C4 175°; C2-O3-C4-C5 156°; C9-C10-C11-C12 65°; C10-C11-C12-C13 173°; C10-C11-C14-C15 -87°", "delta_e_kj_per_mol": 31.05}

## CCO[C@H]1C[C@@H](F)CC[C@@H]1[C@H](CC)c1ccc(N)cc1

{"conformer": "1", "shape": "C1-C2-O3-C4 -174°; C2-O3-C4-C5 -62°; C9-C10-C11-C12 68°; C10-C11-C12-C13 169°; C10-C11-C14-C15 -92°; O3 on C4 equatorial; F7 on C6 equatorial; C11 on C10 equatorial", "delta_e_kj_per_mol": 0.00}
{"conformer": "2", "shape": "C1-C2-O3-C4 -180°; C2-O3-C4-C5 87°; C9-C10-C11-C12 -174°; C10-C11-C12-C13 -62°; C10-C11-C14-C15 -136°; O3 on C4 equatorial; F7 on C6 equatorial; C11 on C10 equatorial", "delta_e_kj_per_mol": 8.43}
{"conformer": "3", "shape": "C1-C2-O3-C4 110°; C2-O3-C4-C5 -58°; C9-C10-C11-C12 -76°; C10-C11-C12-C13 165°; C10-C11-C14-C15 107°; O3 on C4 equatorial; F7 on C6 equatorial; C11 on C10 equatorial", "delta_e_kj_per_mol": 14.11}
{"conformer": "4", "shape": "C1-C2-O3-C4 173°; C2-O3-C4-C5 76°; C9-C10-C11-C12 86°; C10-C11-C12-C13 -46°; C10-C11-C14-C15 -93°; O3 on C4 equatorial; F7 on C6 equatorial; C11 on C10 equatorial", "delta_e_kj_per_mol": 14.38}
{"conformer": "5", "shape": "C1-C2-O3-C4 -176°; C2-O3-C4-C5 158°; C9-C10-C11-C12 -177°; C10-C11-C12-C13 -55°; C10-C11-C14-C15 -138°; O3 on C4 axial; F7 on C6 axial; C11 on C10 axial", "delta_e_kj_per_mol": 15.26}

## CCO[C@H]1C[C@@H](F)CCN1

{"conformer": "1", "shape": "C1-C2-O3-C4 178°; C2-O3-C4-C5 165°; O3 on C4 equatorial; F7 on C6 equatorial", "delta_e_kj_per_mol": 0.00}
{"conformer": "2", "shape": "C1-C2-O3-C4 -86°; C2-O3-C4-C5 163°; O3 on C4 equatorial; F7 on C6 equatorial", "delta_e_kj_per_mol": 3.75}
{"conformer": "3", "shape": "C1-C2-O3-C4 -163°; C2-O3-C4-C5 -55°; O3 on C4 equatorial; F7 on C6 equatorial", "delta_e_kj_per_mol": 5.26}
{"conformer": "4", "shape": "C1-C2-O3-C4 107°; C2-O3-C4-C5 171°; O3 on C4 equatorial; F7 on C6 equatorial", "delta_e_kj_per_mol": 5.46}
{"conformer": "5", "shape": "C1-C2-O3-C4 -170°; C2-O3-C4-C5 170°; O3 on C4 equatorial; F7 on C6 equatorial", "delta_e_kj_per_mol": 6.95}